Conformers, calculated (isolated molecules, atoms numbered as in the SMILES, hydrogens last, machine-learned potential, ±0.4 kJ/mol):

**C#C[C@@H]1C[C@@H]([C@@H](N)Oc2cccnn2)CCC[C@@]1(N)F**

conformer: shape, relative energy (kJ/mol)
- 1: C4-C5-C6-N7 -174°; C5-C6-N7-H27 63°; C5-C6-O8-C9 166°; C6-O8-C9-C10 -179°; C17-C18-N19-H38 48°, 0.0
- 2: C4-C5-C6-N7 75°; C5-C6-N7-H27 63°; C5-C6-O8-C9 80°; C6-O8-C9-C10 -179°; C17-C18-N19-H38 57°, 4.1
- 3: C4-C5-C6-N7 -166°; C5-C6-N7-H27 65°; C5-C6-O8-C9 -65°; C6-O8-C9-C10 175°; C17-C18-N19-H38 55°; hydrogen bond N7-H···N14 2.27 Å, 6.6
- 4: C4-C5-C6-N7 77°; C5-C6-N7-H27 -159°; C5-C6-O8-C9 169°; C6-O8-C9-C10 -180°; C17-C18-N19-H38 176°, 8.1
- 5: C4-C5-C6-N7 64°; C5-C6-N7-H27 -175°; C5-C6-O8-C9 167°; C6-O8-C9-C10 -179°; C17-C18-N19-H38 177°, 11.6

**C#C[C@@H]1C[C@@H]([C@H](N)Oc2cccnn2)CCC[C@]1(N)F**

- 1: C4-C5-C6-N7 -165°; C5-C6-N7-H27 -63°; C5-C6-O8-C9 -165°; C6-O8-C9-C10 177°; C17-C18-N19-H38 178°, 0.0
- 2: C4-C5-C6-N7 -177°; C5-C6-N7-H27 -65°; C5-C6-O8-C9 -106°; C6-O8-C9-C10 177°; C17-C18-N19-H38 -178°, 1.4
- 3: C4-C5-C6-N7 -170°; C5-C6-N7-H27 38°; C5-C6-O8-C9 -169°; C6-O8-C9-C10 179°; C17-C18-N19-H38 -174°, 5.6
- 4: C4-C5-C6-N7 -57°; C5-C6-N7-H27 160°; C5-C6-O8-C9 -170°; C6-O8-C9-C10 -180°; C17-C18-N19-H38 178°, 11.3
- 5: C4-C5-C6-N7 56°; C5-C6-N7-H27 -65°; C5-C6-O8-C9 -166°; C6-O8-C9-C10 178°; C17-C18-N19-H38 -176°, 12.8

**C#C[C@@H]1C[C@H]([C@@H](N)Oc2cccnn2)CCC[C@]1(N)F**

- 1: C4-C5-C6-N7 -56°; C5-C6-N7-H27 63°; C5-C6-O8-C9 166°; C6-O8-C9-C10 -179°; C17-C18-N19-H38 -56°, 0.0
- 2: C4-C5-C6-N7 177°; C5-C6-N7-H27 64°; C5-C6-O8-C9 164°; C6-O8-C9-C10 -176°; C17-C18-N19-H38 -56°, 0.9
- 3: C4-C5-C6-N7 60°; C5-C6-N7-H27 63°; C5-C6-O8-C9 166°; C6-O8-C9-C10 -179°; C17-C18-N19-H38 -179°, 3.2
- 4: C4-C5-C6-N7 68°; C5-C6-N7-H27 65°; C5-C6-O8-C9 -67°; C6-O8-C9-C10 178°; C17-C18-N19-H38 -57°; hydrogen bond N7-H···N14 2.28 Å, 8.0
- 5: C4-C5-C6-N7 63°; C5-C6-N7-H27 64°; C5-C6-O8-C9 112°; C6-O8-C9-C10 176°; C17-C18-N19-H38 -57°, 13.1

**C#C[C@@H]1C[C@@](C)(C#C)N[C@@H]1S**

- 1: N9-C10-S11-H22 -64°, 0.0
- 2: N9-C10-S11-H22 -60°, 0.7
- 3: N9-C10-S11-H22 -79°, 6.9
- 4: N9-C10-S11-H22 72°, 7.5

**C#C[C@@H]1C[C@@](C)(C#C)N[C@H]1S**

- 1: N9-C10-S11-H22 -84°, 0.0
- 2: N9-C10-S11-H22 49°, 0.0
- 3: N9-C10-S11-H22 -65°, 6.9
- 4: N9-C10-S11-H22 48°, 7.2

**C#C[C@@H]1C[C@@](C)(SC)[C@@H]([N+](=O)[O-])[C@H]1Oc1ccc(F)c(N)n1**

- 1: C4-C5-S7-C8 180°; C5-C9-N10-O11 -115°; C9-C13-O14-C15 -77°; C13-O14-C15-C16 180°; C18-C20-N21-H37 159°, 0.0
- 2: C4-C5-S7-C8 54°; C5-C9-N10-O11 -116°; C9-C13-O14-C15 -76°; C13-O14-C15-C16 179°; C18-C20-N21-H37 22°, 4.6
- 3: C4-C5-S7-C8 179°; C5-C9-N10-O11 66°; C9-C13-O14-C15 -165°; C13-O14-C15-C16 180°; C18-C20-N21-H37 23°, 5.9
- 4: C4-C5-S7-C8 51°; C5-C9-N10-O11 65°; C9-C13-O14-C15 -167°; C13-O14-C15-C16 -177°; C18-C20-N21-H37 -23°, 11.8
- 5: C4-C5-S7-C8 -53°; C5-C9-N10-O11 -116°; C9-C13-O14-C15 -150°; C13-O14-C15-C16 -176°; C18-C20-N21-H37 -24°, 15.8